## Computed isomers of C13H19N3S (gas phase, 298.15 K, ±1.1 kJ/mol)

isomer: relative enthalpy (kJ/mol)
- CN([C@H]1CCc2cccnc2C1)[C@H]1CNCS1: 0.0
- CN([C@H]1CCc2cccnc2C1)[C@@H]1CNCS1: 0.6